Electron affinities of radicals (computed, isolated molecules, 298.15 K, from a machine-learned potential, ±0.02 eV):

radical,anion,electron affinity (eV)
N#C[C]1CCC(=O)C(Br)C1,N#C[C-]1CCC(=O)C(Br)C1,2.045
N#CC(CCl)C(=O)N[CH]C(N)=O,N#CC(CCl)C(=O)N[CH-]C(N)=O,2.088
[CH2]C(=O)C=CSC(N)C=C,C=CC(N)SC=CC([CH2-])=O,2.251
N#CC1CCC(=O)[C](Br)C1,N#CC1CCC(=O)[C-](Br)C1,2.469
N#CC1C[CH]C(=O)C(Br)C1,N#CC1C[CH-]C(=O)C(Br)C1,2.524
N#C[C](CCl)C(=O)NCC(N)=O,N#C[C-](CCl)C(=O)NCC(N)=O,3.431
N#CC(CCl)C(=O)NCC([NH])=O,N#CC(CCl)C(=O)NCC([NH-])=O,3.632
N#CC(CCl)C(=O)[N]CC(N)=O,N#CC(CCl)C(=O)[N-]CC(N)=O,4.133